**Electron affinities of radicals (computed, isolated molecules, 298.15 K, machine-learned potential, ±0.02 eV)**

| radical | anion | electron affinity (eV) |
| --- | --- | --- |
| C=C[C](C#N)OCC=COC | C=C[C-](C#N)OCC=COC | 1.562 |
| C=C[C](C#N)OCC=Cc1ccncc1 | C=C[C-](C#N)OCC=Cc1ccncc1 | 1.789 |